## Bonds broken and formed (computed, gas phase, 298.15 K, bond dissociation enthalpies in kcal/mol, from a machine-learned potential, ±0.5 kcal/mol)

COCC=NCC(N)=O + hydrogen peroxide, OO -> COCC=NCO + NC(=O)O: ΔH -67.0 kcal/mol
  broken: C-C in COCC=NCC(N)=O 77.0, O-O in hydrogen peroxide, OO 50.1
  formed: C-O in COCC=NCO 84.9, C-O in NC(=O)O 109.2

NC(=O)c1cccc(C(=O)NCC(=O)O)c1 + hydrogen, [H][H] -> NC(=O)c1cccc(C(=O)NCC=O)c1 + water, O: ΔH 4.6 kcal/mol
  broken: C-O in NC(=O)c1cccc(C(=O)NCC(=O)O)c1 110.6, H-H in hydrogen, [H][H] 104.1
  formed: C-H in NC(=O)c1cccc(C(=O)NCC=O)c1 91.5, O-H in water, O 118.6

CSCOC(=O)CNC(C)=O + water, O -> CC(=O)NO + CSCOC(C)=O: ΔH 41.7 kcal/mol
  broken: N-C in CSCOC(=O)CNC(C)=O 91.9, O-H in water, O 118.6
  formed: N-O in CC(=O)NO 70.3, C-H in CSCOC(C)=O 98.5